## Calculated electron affinities of radicals (isolated molecules, 298.15 K, machine-learned potential, ±0.4 kcal/mol)

{"radical": "COC(=O)[CH]SC", "anion": "COC(=O)[CH-]SC", "electron_affinity_kcal_per_mol": 39.9}